**Conformers of COC(=O)c1ncccc1C(N)=O, computed (isolated molecules, atoms numbered as in the SMILES, hydrogens last, from a machine-learned potential, ±0.1 kcal/mol)**

conformer	shape	energy above the lowest (kcal/mol)
1	C1-O2-C3-O4 2°; O2-C3-C5-N6 56°; C9-C10-C11-N12 152°; C10-C11-N12-H20 -1°; hydrogen bond N12-H···O4 1.90 Å	0.00
2	C1-O2-C3-O4 -1°; O2-C3-C5-N6 50°; C9-C10-C11-N12 52°; C10-C11-N12-H20 25°	2.26
3	C1-O2-C3-O4 1°; O2-C3-C5-N6 94°; C9-C10-C11-N12 -151°; C10-C11-N12-H20 174°	2.33
4	C1-O2-C3-O4 -176°; O2-C3-C5-N6 64°; C9-C10-C11-N12 151°; C10-C11-N12-H20 -2°; hydrogen bond N12-H···O4 1.93 Å	4.63